# Calculated isomers (gas phase, 298.15 K)

## C12H14N2O3 (±1.1 kJ/mol)

isomer,relative enthalpy (kJ/mol)
CC(=O)N/C=N/OC(=O)CCc1ccccc1,14.5
CC(=O)N/C=N\OC(=O)CCc1ccccc1,0.0

## C12H15NO4S (±1.2 kJ/mol)

isomer,relative enthalpy (kJ/mol)
CO[C@H]1CSCO[C@H](OC(=O)c2ccccn2)C1,2.5
CO[C@H]1CSCO[C@@H](OC(=O)c2ccccn2)C1,0.0

## C6H10BrNO (±0.8 kJ/mol)

isomer,relative enthalpy (kJ/mol)
O/N=C(\CBr)C1CCC1,1.1
O/N=C(/CBr)C1CCC1,0.0

## C15H16 (±1 kJ/mol)

isomer,relative enthalpy (kJ/mol)
C#C[C@H](C=C)C[C@H](C=C)c1ccccc1,1.9
C#C[C@H](C=C)C[C@@H](C=C)c1ccccc1,0.0

## C12H12BrF (±1 kJ/mol)

isomer,relative enthalpy (kJ/mol)
Fc1ccc([C@H]2CCC=C[C@H]2Br)cc1,0.7
Fc1ccc([C@H]2CCC=C[C@@H]2Br)cc1,0.0

## C13H22BrClF3NO3S (±1.4 kJ/mol)

isomer,relative enthalpy (kJ/mol)
CN(C)[C@]1(O)C[C@](C)(CO)[C@@](Cl)(O[C@](C)(Br)CCC(F)(F)F)S1,10.1
CN(C)[C@]1(O)C[C@@](C)(CO)[C@](Cl)(O[C@](C)(Br)CCC(F)(F)F)S1,3.3
CN(C)[C@]1(O)C[C@](C)(CO)[C@](Cl)(O[C@](C)(Br)CCC(F)(F)F)S1,2.5
CN(C)[C@]1(O)C[C@](C)(CO)[C@](Cl)(O[C@@](C)(Br)CCC(F)(F)F)S1,0.0

## C7H9FO2 (±0.8 kJ/mol)

isomer,relative enthalpy (kJ/mol)
C=C[C@H](O)/C=C\C(=O)CF,4.5
C=C[C@H](O)/C=C/C(=O)CF,0.0

## C4H7NO4S (±1.9 kJ/mol)

isomer,relative enthalpy (kJ/mol)
C[S@](=O)CC(=O)C[N+](=O)[O-],155.8
O=C(CCO)SC[N+](=O)[O-],76.2
C=NOC(=O)CS(C)(=O)=O,0.0